**Electron affinities of radicals, computed (isolated molecules, 298.15 K, ±0.6 kcal/mol)**

| radical | anion | electron affinity (kcal/mol) |
| --- | --- | --- |
| CN(c1ccnnc1)C1[N]CC2CCC2N1 | CN(c1ccnnc1)C1[N-]CC2CCC2N1 | 42.9 |
| CN(c1ccnnc1)C1[N]C2CCC2CN1 | CN(c1ccnnc1)C1[N-]C2CCC2CN1 | 45.7 |